**Tautomeric equilibria, calculated (gas phase, 298.15 K, ±0.03 eV)**

tautomer A: tautomer B; ΔH (A to B) (eV); ΔG (A to B) (eV)
CC(=O)Oc1ccc2cc(S(C)(=O)=O)oc2c1: C=C(O)Oc1ccc2cc(S(C)(=O)=O)oc2c1; 1.095; 1.119
CC(=O)c1cc2ccc(C(=O)O)cc2o1: C=C(O)c1cc2ccc(C(=O)O)cc2o1; 0.453; 0.477